## Geometry and vibrations of CC[C@@H]1C[C@H](OC)CC[C@H]1Cl, C9H17ClO (calculated, gas phase, Å, at the energy minimum)

28
CC[C@@H]1C[C@H](OC)CC[C@H]1Cl C9H17ClO
C 0.1288 -0.7034 3.3231
C 1.0427 -1.0170 2.1459
C 0.7886 -0.1379 0.9233
C -0.6135 -0.3712 0.3539
C -0.9040 0.4686 -0.8739
O -2.2213 0.1509 -1.2835
C -2.7597 1.0699 -2.2066
C 0.1300 0.1986 -1.9565
C 1.5332 0.4609 -1.4200
C 1.8072 -0.3797 -0.1855
Cl 3.4760 -0.0148 0.3839
H -0.9133 -0.9319 3.1066
H 0.1923 0.3526 3.5892
H 0.4166 -1.2835 4.1985
H 2.0796 -0.8923 2.4554
H 0.9254 -2.0648 1.8527
H 0.8787 0.9128 1.2237
H -1.3673 -0.1550 1.1095
H -0.7257 -1.4254 0.0804
H -0.8631 1.5339 -0.6007
H -2.7050 2.0923 -1.8190
H -2.2501 1.0333 -3.1726
H -3.8019 0.8004 -2.3515
H -0.0470 0.8232 -2.8321
H 0.0285 -0.8435 -2.2711
H 2.2840 0.2486 -2.1799
H 1.6398 1.5141 -1.1492
H 1.8206 -1.4399 -0.4440

Harmonic vibrations (cm^-1): 65, 68, 78, 122, 172, 198, 206, 226, 253, 286, 309, 337, 406, 446, 449, 467, 522, 556, 755, 792, 813, 877, 896, 935, 960, 1003, 1017, 1029, 1064, 1072, 1112, 1128, 1153, 1158, 1178, 1184, 1187, 1227, 1248, 1251, 1281, 1303, 1308, 1325, 1347, 1360, 1375, 1382, 1399, 1402, 1413, 1420, 1481, 1489, 1496, 1498, 1502, 1506, 1510, 1518, 1520, 2956, 2997, 3006, 3023, 3029, 3035, 3038, 3041, 3058, 3066, 3091, 3093, 3103, 3105, 3112, 3124, 3138
Zero-point energy: 6.822 eV
Entropy at 298.15 K (vibrations below 60 cm^-1 counted as 60): 457.8 J/(mol K)
Rotational constants (GHz): 1.303, 0.590, 0.425